**Calculated enthalpies of isomers (gas phase, 298.15 K)**

**C3H6O2Si (±0.7 kJ/mol)**

isomer,relative enthalpy (kJ/mol)
O=C(O)/C=C/[SiH3],2.1
O=C(O)/C=C\[SiH3],0.0

**C17H17NO2 (±4 kJ/mol)**

isomer,relative enthalpy (kJ/mol)
CC(C)(C)c1ncoc1C#Cc1ccc2c(c1)CCO2,269.7
C=C(C(=O)Oc1cccc2ncccc12)C1CCCC1,111.5
CC(=O)/C(=C/C1COC1)c1ccc2nccc(C)c2c1,230.0
C=Cc1ccc(CC(=O)c2ccccn2)c(OCC)c1,173.9
C=Cc1ccncc1[C@@H](C)c1ccc(C=O)c(OC)c1,206.7
NC(=O)c1ccc2c(c1)[C@@H]([C@@H](O)c1ccccc1)CC2,0.0

**C13H13F3N6S (±1.4 kJ/mol)**

isomer,relative enthalpy (kJ/mol)
CN[C@@H]1CCc2ccc(/N=N/c3nnns3)cc2[C@@H]1C(F)(F)F,6.2
CN[C@@H]1CCc2ccc(/N=N/c3nnns3)cc2[C@H]1C(F)(F)F,0.0